# Bond dissociation enthalpy by substituent, calculated (gas phase, 298.15 K, from a machine-learned potential, ±2 kJ/mol)

| substituent | molecule | product | bond dissociation enthalpy (kJ/mol) |
| --- | --- | --- | --- |
| methylsulfonyl | CS(=O)(=O)C(C(=O)O)C(=O)O | CS(=O)(=O)C([C]=O)C(=O)O + [OH] | 463 |
| 4-fluorophenyl | O=C(O)C(C(=O)O)c1ccc(F)cc1 | O=[C]C(C(=O)O)c1ccc(F)cc1 + [OH] | 456 |
| trifluoromethoxy | O=C(O)C(OC(F)(F)F)C(=O)O | O=[C]C(OC(F)(F)F)C(=O)O + [OH] | 453 |
| dimethylamino | CN(C)C(C(=O)O)C(=O)O | CN(C)C([C]=O)C(=O)O + [OH] | 468 |
| 4-pyridyl | O=C(O)C(C(=O)O)c1ccncc1 | O=[C]C(C(=O)O)c1ccncc1 + [OH] | 457 |

| substituent | molecule | product | bond dissociation enthalpy (kJ/mol) |
| --- | --- | --- | --- |
| dimethylamino | CN(C)c1ccc(-c2ccccc2)[nH]1 | CN(C)c1c[c]c(-c2ccccc2)[nH]1 + [H] | 497 |
| acetyl | CC(=O)c1ccc(-c2ccccc2)[nH]1 | CC(=O)c1c[c]c(-c2ccccc2)[nH]1 + [H] | 498 |
| aminomethyl | NCc1ccc(-c2ccccc2)[nH]1 | NCc1c[c]c(-c2ccccc2)[nH]1 + [H] | 497 |
| trifluoromethyl | FC(F)(F)c1ccc(-c2ccccc2)[nH]1 | FC(F)(F)c1c[c]c(-c2ccccc2)[nH]1 + [H] | 500 |
| bromo | Brc1ccc(-c2ccccc2)[nH]1 | Brc1c[c]c(-c2ccccc2)[nH]1 + [H] | 499 |

| substituent | molecule | product | bond dissociation enthalpy (kJ/mol) |
| --- | --- | --- | --- |
| silyl | COC(=O)CC([SiH3])(OC)OC | [CH2]OC([SiH3])(CC(=O)OC)OC + [H] | 403 |
| carboxy | COC(=O)CC(OC)(OC)C(=O)O | [CH2]OC(CC(=O)OC)(OC)C(=O)O + [H] | 416 |
| hydroxy | COC(=O)CC(O)(OC)OC | [CH2]OC(O)(CC(=O)OC)OC + [H] | 403 |
| 2-hydroxyethyl | COC(=O)CC(CCO)(OC)OC | [CH2]OC(CCO)(CC(=O)OC)OC + [H] | 408 |
| methoxymethyl | COCC(CC(=O)OC)(OC)OC | [CH2]OC(COC)(CC(=O)OC)OC + [H] | 408 |